**Effects of one substituent (calculated, gas phase, 298.15 K, from a machine-learned potential, ±0.5 kcal/mol)**

Bond dissociation enthalpy

substituent	molecule	product	bond dissociation enthalpy (kcal/mol)
phenyl	N#Cc1ccc(-c2ccccc2)o1	N#Cc1c[c]c(-c2ccccc2)o1 + [H]	120.3
tert-butyl	CC(C)(C)c1ccc(C#N)o1	CC(C)(C)c1[c]cc(C#N)o1 + [H]	120.3
cyclopropyl	N#Cc1ccc(C2CC2)o1	N#Cc1c[c]c(C2CC2)o1 + [H]	120.4
isopropyl	CC(C)c1ccc(C#N)o1	CC(C)c1[c]cc(C#N)o1 + [H]	120.5
ethyl	CCc1ccc(C#N)o1	CCc1[c]cc(C#N)o1 + [H]	120.5
methyl	Cc1ccc(C#N)o1	Cc1[c]cc(C#N)o1 + [H]	120.6
aminomethyl	N#Cc1ccc(CN)o1	N#Cc1c[c]c(CN)o1 + [H]	120.6
vinyl	C=Cc1ccc(C#N)o1	C=Cc1[c]cc(C#N)o1 + [H]	120.7
H	2-cyanofuran (N#Cc1ccco1)	N#Cc1c[c]co1 + [H]	120.7
hydroxymethyl	N#Cc1ccc(CO)o1	N#Cc1c[c]c(CO)o1 + [H]	120.8
methylthio	CSc1ccc(C#N)o1	CSc1[c]cc(C#N)o1 + [H]	120.8
dimethylamino	CN(C)c1ccc(C#N)o1	CN(C)c1[c]cc(C#N)o1 + [H]	121.0
mercapto	N#Cc1ccc(S)o1	N#Cc1c[c]c(S)o1 + [H]	121.1
benzyl	N#Cc1ccc(Cc2ccccc2)o1	N#Cc1c[c]c(Cc2ccccc2)o1 + [H]	121.1
ethynyl	C#Cc1ccc(C#N)o1	C#Cc1[c]cc(C#N)o1 + [H]	121.2
amino	N#Cc1ccc(N)o1	N#Cc1c[c]c(N)o1 + [H]	121.4
methoxy	COc1ccc(C#N)o1	COc1[c]cc(C#N)o1 + [H]	121.5
acetoxy	CC(=O)Oc1ccc(C#N)o1	CC(=O)Oc1[c]cc(C#N)o1 + [H]	121.6
methoxycarbonyl	COC(=O)c1ccc(C#N)o1	COC(=O)c1[c]cc(C#N)o1 + [H]	121.8
bromo	N#Cc1ccc(Br)o1	N#Cc1c[c]c(Br)o1 + [H]	121.8
carboxy	N#Cc1ccc(C(=O)O)o1	N#Cc1c[c]c(C(=O)O)o1 + [H]	121.8
cyano	N#Cc1ccc(C#N)o1	N#Cc1[c]cc(C#N)o1 + [H]	121.8
acetyl	CC(=O)c1ccc(C#N)o1	CC(=O)c1[c]cc(C#N)o1 + [H]	121.8
formyl	N#Cc1ccc(C=O)o1	N#Cc1c[c]c(C=O)o1 + [H]	121.9
trifluoromethyl	N#Cc1ccc(C(F)(F)F)o1	N#Cc1c[c]c(C(F)(F)F)o1 + [H]	122.0
chloro	N#Cc1ccc(Cl)o1	N#Cc1c[c]c(Cl)o1 + [H]	122.0
carbamoyl	N#Cc1ccc(C(N)=O)o1	N#Cc1c[c]c(C(N)=O)o1 + [H]	122.2
acetamido	CC(=O)Nc1ccc(C#N)o1	CC(=O)Nc1[c]cc(C#N)o1 + [H]	122.2
hydroxy	N#Cc1ccc(O)o1	N#Cc1c[c]c(O)o1 + [H]	122.4
methylsulfonyl	CS(=O)(=O)c1ccc(C#N)o1	CS(=O)(=O)c1[c]cc(C#N)o1 + [H]	122.5
fluoro	N#Cc1ccc(F)o1	N#Cc1c[c]c(F)o1 + [H]	122.7
nitro	N#Cc1ccc([N+](=O)[O-])o1	N#Cc1c[c]c([N+](=O)[O-])o1 + [H]	122.9

Deprotonation enthalpy

substituent	molecule	product	deprotonation enthalpy (kcal/mol)
cyano	CC(N)(O)CC#N	CC([NH-])(O)CC#N	371.1
hydroxy	CC(N)(O)CO	CC([NH-])(O)CO	374.0
4-pyridyl	CC(N)(O)Cc1ccncc1	CC([NH-])(O)Cc1ccncc1	374.8
2-oxopropyl	CC(=O)CCC(C)(N)O	CC(=O)CCC(C)([NH-])O	376.1
phenyl	CC(N)(O)Cc1ccccc1	CC([NH-])(O)Cc1ccccc1	378.5
ethynyl	C#CCC(C)(N)O	C#CCC(C)([NH-])O	380.1
methyl	CCC(C)(N)O	CCC(C)([NH-])O	382.5
H	CC(C)(N)O	CC(C)([NH-])O	383.6

Proton affinity

substituent	molecule	product	proton affinity (kcal/mol)
cyano	CC(C)c1cc(C#N)on1	CC(C)c1cc(C#N)o[nH+]1	198.1
formyl	CC(C)c1cc(C=O)on1	CC(C)c1cc(C=O)o[nH+]1	204.1
fluoro	CC(C)c1cc(F)on1	CC(C)c1cc(F)o[nH+]1	205.4
acetyl	CC(=O)c1cc(C(C)C)no1	CC(=O)c1cc(C(C)C)[nH+]o1	207.3
H	CC(C)c1ccon1	CC(C)c1cco[nH+]1	210.6
vinyl	C=Cc1cc(C(C)C)no1	C=Cc1cc(C(C)C)[nH+]o1	215.1
aminomethyl	CC(C)c1cc(CN)on1	CC(C)c1cc(CN)o[nH+]1	217.2
acetamido	CC(=O)Nc1cc(C(C)C)no1	CC(=O)Nc1cc(C(C)C)[nH+]o1	217.8
phenyl	CC(C)c1cc(-c2ccccc2)on1	CC(C)c1cc(-c2ccccc2)o[nH+]1	218.3
isopropyl	CC(C)c1cc(C(C)C)on1	CC(C)c1cc(C(C)C)o[nH+]1	218.4
benzyl	CC(C)c1cc(Cc2ccccc2)on1	CC(C)c1cc(Cc2ccccc2)o[nH+]1	218.6
tert-butyl	CC(C)c1cc(C(C)(C)C)on1	CC(C)c1cc(C(C)(C)C)o[nH+]1	218.6
cyclopropyl	CC(C)c1cc(C2CC2)on1	CC(C)c1cc(C2CC2)o[nH+]1	219.1